Relaxed molecules, calculated positions (Å). Atoms in the order of the SMILES, hydrogens last

Positions:
C1 0.685 -0.401 -1.691
O2 0.236 0.394 -0.589
C3 -0.223 -0.240 0.473
S4 -0.319 -1.851 0.689
C5 -0.611 0.724 1.567
F6 -0.908 1.973 1.076
H7 1.009 0.312 -2.439
H8 1.504 -1.043 -1.377
H9 -0.131 -1.017 -2.062
H10 0.230 0.816 2.255
H11 -1.473 0.332 2.099

SMILES: COC(=S)CF


Positions:
C1 -1.244 0.734 -1.493
C2 -0.055 1.221 -0.728
O3 1.169 0.455 -0.869
C4 0.525 0.467 0.370
O5 -0.136 -0.713 0.740
C6 0.610 -1.581 1.454
F7 1.010 -1.058 2.617
F8 1.704 -1.965 0.805
F9 -0.132 -2.641 1.706
H10 -2.145 1.225 -1.125
H11 -1.359 -0.340 -1.389
H12 -1.128 0.977 -2.547
H13 0.117 2.291 -0.731
H14 1.063 0.926 1.189

SMILES: C[C@@H]1O[C@@H]1OC(F)(F)F


Positions:
C1 0.042 2.074 0.162
C2 -0.259 1.037 1.197
C3 -0.650 -0.222 0.988
C4 -0.857 -0.880 -0.342
C5 0.334 -1.771 -0.729
C6 1.549 -0.982 -0.933
N7 2.489 -0.331 -1.100
H8 -0.545 2.974 0.343
H9 1.094 2.356 0.210
H10 -0.157 1.731 -0.849
H11 -0.128 1.350 2.227
H12 -0.803 -0.857 1.855
H13 -1.018 -0.144 -1.127
H14 -1.744 -1.514 -0.307
H15 0.125 -2.317 -1.649
H16 0.529 -2.504 0.053

SMILES: C/C=C\CCC#N


Positions:
C1 1.773 -3.355 1.046
C2 1.314 -1.974 0.936
C3 0.913 -0.840 0.816
C4 0.500 0.518 0.752
C5 -0.386 1.061 -0.113
C6 -0.675 2.528 0.003
C7 0.025 3.355 1.057
O8 -1.472 3.056 -0.749
C9 -1.126 0.366 -1.188
C10 -1.616 -1.057 -1.056
C11 -0.509 -0.741 -2.011
H12 2.777 -3.457 0.639
H13 1.112 -4.024 0.498
H14 1.796 -3.669 2.088
H15 0.964 1.164 1.484
H16 1.105 3.329 0.923
H17 -0.199 2.985 2.058
H18 -0.327 4.377 0.963
H19 -1.781 1.032 -1.727
H20 -1.353 -1.589 -0.155
H21 -2.596 -1.268 -1.454
H22 0.484 -1.063 -1.739
H23 -0.725 -0.735 -3.068

SMILES: CC#C/C=C(/C(C)=O)C1CC1


Positions:
C1 -1.756 1.930 -1.414
N2 -2.100 1.212 -0.210
C3 -2.878 1.991 0.734
C4 -1.089 0.451 0.361
C5 0.121 0.191 -0.156
C6 1.077 -0.718 0.504
C7 2.559 -0.485 0.365
C8 1.916 -1.647 -0.334
C9 2.192 -3.032 0.141
F10 1.159 -3.858 -0.182
F11 2.313 -3.064 1.498
H12 -2.641 2.442 -1.785
H13 -1.416 1.233 -2.176
H14 -0.964 2.674 -1.245
H15 -2.324 2.858 1.117
H16 -3.160 1.363 1.576
H17 -3.786 2.345 0.249
H18 -1.366 0.007 1.310
H19 0.431 0.631 -1.096
H20 0.759 -1.121 1.456
H21 3.179 -0.701 1.222
H22 2.878 0.346 -0.247
H23 1.796 -1.583 -1.407
H24 3.100 -3.466 -0.277

SMILES: CN(C)/C=C/[C@@H]1C[C@H]1C(F)F


Positions:
O1 0.085 1.977 1.318
C2 -0.438 0.947 2.143
C3 -0.272 -0.438 1.540
C4 -1.099 -0.688 0.304
C5 -0.597 -1.650 -0.741
C6 -0.719 -0.191 -1.069
C7 0.475 0.656 -1.323
C8 1.609 0.193 -2.123
O9 1.704 0.269 -0.693
H10 0.978 1.723 1.068
H11 0.038 0.973 3.129
H12 -1.493 1.183 2.278
H13 0.784 -0.604 1.321
H14 -0.555 -1.174 2.297
H15 -2.167 -0.709 0.486
H16 -1.287 -2.341 -1.201
H17 0.405 -2.027 -0.585
H18 -1.557 0.085 -1.697
H19 0.294 1.723 -1.282
H20 2.223 0.907 -2.655
H21 1.590 -0.816 -2.515

SMILES: OCC[C@@H]1C[C@@H]1[C@@H]1CO1